Calculated dissociation curves (isolated molecules, molecules kept rigid in the shapes that they have in contact, zero with the same shapes far apart, from a machine-learned potential, ±0.4 kJ/mol)

ClC1=CCC1 and COC, Cl···C:

| distance (Å) | interaction energy (kJ/mol) |
| --- | --- |
| 3.66 | -9 |
| 3.86 | -13 |
| 4.06 | -15 |
| 4.26 | -14 |
| 4.46 | -13 |
| 4.76 | -10 |
| 5.06 | -8 |
| 5.56 | -5 |
| 6.06 | -3 |
| 7.06 | -1 |
| 8.06 | -1 |
| 10.06 | 0 |

CC(=S)OCF and C#N, S···C:

| distance (Å) | interaction energy (kJ/mol) |
| --- | --- |
| 3.18 | -16 |
| 3.38 | -23 |
| 3.58 | -25 |
| 3.78 | -24 |
| 3.98 | -22 |
| 4.28 | -18 |
| 4.58 | -14 |
| 5.08 | -10 |
| 5.58 | -7 |
| 6.58 | -3 |
| 7.58 | -2 |
| 9.58 | -1 |

COC and BrBr, O···Br:

| distance (Å) | interaction energy (kJ/mol) |
| --- | --- |
| 2.21 | -5 |
| 2.41 | -22 |
| 2.61 | -26 |
| 2.81 | -24 |
| 3.01 | -20 |
| 3.31 | -15 |
| 3.61 | -10 |
| 4.11 | -6 |
| 4.61 | -3 |
| 5.61 | -1 |
| 6.61 | 0 |
| 8.61 | 0 |

CNC(C)=O and CSSC, C···S:

| distance (Å) | interaction energy (kJ/mol) |
| --- | --- |
| 2.93 | -11 |
| 3.13 | -21 |
| 3.33 | -23 |
| 3.53 | -22 |
| 3.73 | -19 |
| 4.03 | -15 |
| 4.33 | -12 |
| 4.83 | -7 |
| 5.33 | -5 |
| 6.33 | -2 |
| 7.33 | -1 |
| 9.33 | 0 |

C[C@@H]1CCN=N1 and Oc1ccccc1, N···H:

| distance (Å) | interaction energy (kJ/mol) |
| --- | --- |
| 1.51 | -17 |
| 1.71 | -37 |
| 1.91 | -41 |
| 2.11 | -38 |
| 2.31 | -34 |
| 2.61 | -26 |
| 2.91 | -20 |
| 3.41 | -13 |
| 3.91 | -8 |
| 4.91 | -4 |
| 5.91 | -2 |
| 7.91 | -1 |

C[C@@H](Br)C=O and CC(C)=O, C···C:

| distance (Å) | interaction energy (kJ/mol) |
| --- | --- |
| 2.84 | -14 |
| 3.04 | -24 |
| 3.24 | -26 |
| 3.44 | -25 |
| 3.64 | -22 |
| 3.94 | -18 |
| 4.24 | -14 |
| 4.74 | -9 |
| 5.24 | -6 |
| 6.24 | -3 |
| 7.24 | -2 |
| 9.24 | -1 |